# Bond strengths, calculated (isolated molecules, 298.15 K, from a machine-learned potential, ±0.5 kcal/mol)

## CC(N)CCS(C)(=O)=O

bond: radicals formed, bond dissociation enthalpy (kcal/mol)
C-S: CC(N)CC[S](=O)=O + [CH3], 71.4
C-S: [CH2]CC(C)N + C[S](=O)=O, 73.2
C-C: C[CH]N + [CH2]CS(C)(=O)=O, 83.3
C-C: [CH3] + CS(=O)(=O)CC[CH]N, 83.7
C-N: C[CH]CCS(C)(=O)=O + [NH2], 87.9
C-H: C[C](N)CCS(C)(=O)=O + [H], 91.9
C-C: [CH2]C(C)N + [CH2]S(C)(=O)=O, 94.8
C-H: CC(N)[CH]CS(C)(=O)=O + [H], 97.8
C-H: CC(N)C[CH]S(C)(=O)=O + [H], 99.3
N-H: CC([NH])CCS(C)(=O)=O + [H], 101.2
C-H: [CH2]C(N)CCS(C)(=O)=O + [H], 102.6
C-H: [CH2]S(=O)(=O)CCC(C)N + [H], 105.2

## CC(N)CC[N+](=O)[O-]

C-N: [CH2]CC(C)N + O=[N+][O-], 62.9
C-C: [CH3] + N[CH]CC[N+](=O)[O-], 83.8
C-C: C[CH]N + [CH2]C[N+](=O)[O-], 85.4
C-N: C[CH]CC[N+](=O)[O-] + [NH2], 87.4
C-H: C[C](N)CC[N+](=O)[O-] + [H], 91.6
C-C: [CH2]C(C)N + [CH2][N+](=O)[O-], 92.6
C-H: CC(N)C[CH][N+](=O)[O-] + [H], 97.1
C-H: CC(N)[CH]C[N+](=O)[O-] + [H], 99.9
N-H: CC([NH])CC[N+](=O)[O-] + [H], 100.8
C-H: [CH2]C(N)CC[N+](=O)[O-] + [H], 102.6

## CC(O)CCCN

C-C: [CH2]CC(C)O + [CH2]N, 84.2
C-C: [CH3] + NCCC[CH]O, 85.1
C-N: [CH2]CCC(C)O + [NH2], 88.8
C-C: C[CH]O + [CH2]CCN, 89.1
C-C: [CH2]C(C)O + [CH2]CN, 92.9
C-H: CC(O)CC[CH]N + [H], 93.9
C-H: C[C](O)CCCN + [H], 94.2
C-O: C[CH]CCCN + [OH], 98.7
C-H: CC(O)C[CH]CN + [H], 98.8
C-H: CC(O)[CH]CCN + [H], 99.7
N-H: CC(O)CCC[NH] + [H], 100.2
C-H: [CH2]C(O)CCCN + [H], 102.6
O-H: CC([O])CCCN + [H], 108.5